Calculated geometry of COS(=O)(=O)c1cccc(OC(C)=O)c1, C9H10O5S (isolated molecules, Å, at the energy minimum)

Rotational constants (GHz): 0.955, 0.355, 0.296

25
COS(=O)(=O)c1cccc(OC(C)=O)c1 C9H10O5S
C 2.9690 0.6748 -0.9245
O 2.6600 1.9529 -0.3309
S 1.2463 2.5690 -0.6620
O 0.9444 2.3239 -2.0323
O 1.2859 3.8812 -0.1275
C 0.1737 1.5810 0.3209
C -0.0023 1.8958 1.6655
C -0.8119 1.0789 2.4421
C -1.4187 -0.0437 1.8851
C -1.2231 -0.3306 0.5450
O -1.8924 -1.4251 0.0153
C -1.1349 -2.3948 -0.5815
C -2.0207 -3.4733 -1.1202
O 0.0608 -2.3557 -0.6446
C -0.4384 0.4796 -0.2615
H 3.9867 0.4624 -0.6197
H 2.2960 -0.0927 -0.5443
H 2.8958 0.7441 -2.0054
H 0.4801 2.7692 2.0784
H -0.9704 1.3106 3.4849
H -2.0456 -0.6943 2.4773
H -2.6450 -3.8687 -0.3223
H -1.4102 -4.2593 -1.5487
H -2.6794 -3.0535 -1.8778
H -0.3055 0.2683 -1.3114